# Electron affinities of radicals (computed, gas phase, 298.15 K, from a machine-learned potential, ±0.02 eV)

radical: anion, electron affinity (eV)
CC(C)[CH]C(=O)CC#N: CC(C)[CH-]C(=O)CC#N, 2.340
CC(C)CC(=O)[CH]C#N: CC(C)CC(=O)[CH-]C#N, 2.923
[CH2]C(=O)CC=CCCl: [CH2-]C(=O)CC=CCCl, 2.222
O=Cc1ncc([S])cn1: O=Cc1ncc([S-])cn1, 3.355